Calculated forces (eV/Å, ±0.009) and positions (Å), distorted molecules. Atoms in the order of the SMILES, hydrogens last

# C=C[C@@H](CC)C[C@@H](C=C)C(=O)O

Energy above the relaxed shape: 1.98 eV

C1: force (-1.66, 0.96, 2.20); at (1.68, 1.97, -0.11)
C2: force (2.56, -0.06, -2.25); at (0.85, 1.20, -0.81)
C3: force (-2.18, 0.64, 5.99); at (-0.42, 0.58, -0.54)
C4: force (-2.36, 0.22, 2.22); at (-1.54, 1.10, -1.39)
C5: force (2.10, -1.21, -2.75); at (-1.80, 2.63, -1.27)
C6: force (-4.97, 0.99, -2.20); at (-0.35, -0.96, -0.40)
C7: force (-0.10, -0.17, 4.24); at (0.56, -1.53, 0.54)
C8: force (-4.21, -3.56, -3.99); at (0.19, -1.24, 2.00)
C9: force (4.55, 4.38, 4.08); at (0.85, -0.51, 2.75)
C10: force (-0.49, -3.49, -2.81); at (0.63, -2.97, 0.42)
O11: force (0.55, 1.38, 0.69); at (-0.06, -3.86, 0.88)
O12: force (0.27, -2.69, 0.37); at (1.46, -3.30, -0.63)
H13: force (0.09, -0.23, -0.24); at (2.60, 2.40, -0.47)
H14: force (0.67, -0.74, -1.40); at (1.33, 2.37, 0.91)
H15: force (-0.18, 0.14, 0.45); at (1.24, 0.93, -1.82)
H16: force (0.91, -0.41, -2.01); at (-0.75, 0.91, 0.58)
H17: force (0.15, -0.44, -2.93); at (-1.28, 0.83, -2.34)
H18: force (1.49, 0.30, -0.34); at (-2.53, 0.59, -1.12)
H19: force (-1.08, 0.04, 0.47); at (-0.84, 3.10, -1.63)
H20: force (-0.50, 0.50, 1.44); at (-2.00, 2.92, -0.29)
H21: force (0.13, 0.18, 0.50); at (-2.59, 2.88, -1.99)
H22: force (1.69, 0.70, -0.37); at (-1.44, -1.32, -0.15)
H23: force (0.47, -0.89, -0.88); at (-0.20, -1.28, -1.40)
H24: force (2.57, 0.75, -0.31); at (1.48, -1.11, 0.36)
H25: force (0.91, 0.51, -0.24); at (-0.77, -1.73, 2.32)
H26: force (-0.10, -0.30, -0.26); at (0.57, -0.26, 3.78)
H27: force (-1.21, -0.59, 0.03); at (1.84, -0.04, 2.47)
H28: force (-0.04, 3.09, 0.29); at (1.42, -4.34, -0.71)

# NCC(=O)/C=C\[C@@H](O)C1CCC1

Energy above the relaxed shape: 0.40 eV

N1: force (0.10, -1.43, -0.24); at (3.85, 1.98, -1.74)
C2: force (0.10, 1.06, -1.70); at (3.55, 0.95, -0.74)
C3: force (-2.53, 1.36, -0.43); at (2.12, 0.81, -0.37)
O4: force (1.37, -0.72, 0.39); at (1.24, 1.51, -0.90)
C5: force (-0.37, -0.83, 1.00); at (1.80, -0.19, 0.63)
C6: force (-0.19, 1.78, -1.64); at (0.66, -0.48, 1.30)
C7: force (-1.35, -0.91, 0.53); at (-0.66, 0.24, 1.19)
O8: force (-0.21, 0.32, 1.04); at (-0.66, 1.61, 1.01)
C9: force (1.15, -0.96, -1.36); at (-1.54, -0.42, 0.12)
C10: force (-0.52, 1.97, 0.07); at (-1.94, -1.95, 0.28)
C11: force (0.69, 0.28, 0.99); at (-3.34, -1.56, -0.29)
C12: force (0.35, 0.08, -1.69); at (-3.04, -0.08, 0.06)
H13: force (-0.32, 0.94, 0.57); at (3.50, 2.86, -1.44)
H14: force (0.13, -0.15, 0.12); at (3.31, 1.80, -2.58)
H15: force (0.26, -0.38, -0.11); at (3.88, -0.01, -1.11)
H16: force (0.48, 0.04, 0.96); at (4.13, 1.17, 0.13)
H17: force (0.65, -0.54, 0.14); at (2.63, -0.80, 0.88)
H18: force (0.34, -0.92, 0.70); at (0.61, -1.32, 1.93)
H19: force (0.45, 0.33, -0.32); at (-1.21, 0.04, 2.14)
H20: force (0.57, 0.23, -0.91); at (-0.17, 1.79, 0.22)
H21: force (-0.96, -0.19, 1.30); at (-1.01, -0.26, -0.89)
H22: force (0.47, -0.62, -0.40); at (-1.36, -2.69, -0.21)
H23: force (-0.02, -0.29, 0.38); at (-2.01, -2.15, 1.34)
H24: force (-0.21, 0.03, -0.06); at (-4.19, -2.05, 0.18)
H25: force (-0.20, -0.20, -0.94); at (-3.34, -1.70, -1.34)
H26: force (-0.33, 0.25, 1.18); at (-3.43, 0.21, 1.00)
H27: force (0.10, -0.54, 0.43); at (-3.33, 0.69, -0.68)

# CO[C@@H]1C[C@@H]1N

Energy above the relaxed shape: 0.18 eV

C1: force (0.27, -1.50, 0.47); at (0.99, 1.65, -0.98)
O2: force (0.61, -0.19, -0.62); at (0.01, 1.15, -0.06)
C3: force (1.20, 0.99, 1.41); at (0.44, -0.06, 0.50)
C4: force (0.15, -0.54, 0.92); at (0.26, -1.33, -0.25)
C5: force (0.00, 0.35, -1.35); at (-0.63, -0.98, 0.94)
N6: force (-0.97, 0.97, -0.28); at (-2.01, -0.67, 0.68)
H7: force (-0.37, 0.97, -0.43); at (0.58, 2.52, -1.43)
H8: force (0.01, 0.31, 0.32); at (1.93, 1.86, -0.49)
H9: force (-0.42, 0.08, 0.08); at (1.24, 0.91, -1.76)
H10: force (-0.59, -0.10, -0.61); at (1.33, 0.05, 1.16)
H11: force (-0.41, -0.10, -0.93); at (-0.20, -1.22, -1.19)
H12: force (-0.26, 0.37, -0.16); at (0.99, -2.14, -0.13)
H13: force (0.05, -0.36, 0.71); at (-0.47, -1.54, 1.82)
H14: force (0.43, -0.52, -0.91); at (-2.38, -0.08, 1.46)
H15: force (0.29, -0.74, 1.38); at (-2.11, -0.10, -0.20)